**Electron affinities of radicals (computed, gas phase, 298.15 K, machine-learned potential, ±0.019 eV)**

radical: anion; electron affinity (eV)
CN=C(C)C[O]: CN=C(C)C[O-]; 2.161
CN=C(C)[NH]: CN=C(C)[NH-]; 1.969
CN=C(C)[N]C(C)=O: CN=C(C)[N-]C(C)=O; 2.930
[CH2]C(=O)NC(C)=NC: [CH2-]C(=O)NC(C)=NC; 2.071
CN=C(C)[S]: CN=C(C)[S-]; 2.765
[CH2]S(=O)(=O)C(C)=NC: [CH2-]S(=O)(=O)C(C)=NC; 2.505